Isomers, calculated (gas phase, 298.15 K)

**C17H22N4O (±0.9 kcal/mol)**

isomer,enthalpy above the lowest of these (kcal/mol)
CC(=O)CN(C)c1cccc(N(C)C/C=N/c2cc[nH]c2)c1,8.1
C[C@H]([C@@H]1CCOc2nn[nH]c2CC1)[C@@H]1CCc2cccnc21,0.0

**C8H10F3NO2 (±0.2 kcal/mol)**

isomer,enthalpy above the lowest of these (kcal/mol)
C#CCC/N=C(\COC(F)(F)F)OC,0.0
C#CCC/N=C(/COC(F)(F)F)OC,4.1

**C8H7Br2NO (±0.5 kcal/mol)**

isomer,enthalpy above the lowest of these (kcal/mol)
O=C(CBr)Nc1cccc(Br)c1,0.0
O=C(NCBr)c1cccc(Br)c1,0.2
O=C(NC(Br)Br)c1ccccc1,3.1